Computed bond dissociation enthalpy by substituent (isolated molecules, 298.15 K, ±2 kJ/mol)

substituent: molecule | product | bond dissociation enthalpy (kJ/mol)
- hydroxy: Nc1ccc2c(O)c[nH]c2c1 | Nc1[c]cc2c(O)c[nH]c2c1 + [H] | 476
- tert-butyl: CC(C)(C)c1c[nH]c2cc(N)ccc12 | CC(C)(C)c1c[nH]c2cc(N)[c]cc12 + [H] | 475
- bromo: Nc1ccc2c(Br)c[nH]c2c1 | Nc1[c]cc2c(Br)c[nH]c2c1 + [H] | 476
- cyano: N#Cc1c[nH]c2cc(N)ccc12 | N#Cc1c[nH]c2cc(N)[c]cc12 + [H] | 476
- methylthio: CSc1c[nH]c2cc(N)ccc12 | CSc1c[nH]c2cc(N)[c]cc12 + [H] | 475
- cyclopropyl: Nc1ccc2c(C3CC3)c[nH]c2c1 | Nc1[c]cc2c(C3CC3)c[nH]c2c1 + [H] | 475
- carboxy: Nc1ccc2c(C(=O)O)c[nH]c2c1 | Nc1[c]cc2c(C(=O)O)c[nH]c2c1 + [H] | 475
- benzyl: Nc1ccc2c(Cc3ccccc3)c[nH]c2c1 | Nc1[c]cc2c(Cc3ccccc3)c[nH]c2c1 + [H] | 475

- acetoxy: CC(=O)Oc1ccccc1C#N | CC(=O)Oc1cc[c]cc1C#N + [H] | 477
- vinyl: C=Cc1ccccc1C#N | C=Cc1cc[c]cc1C#N + [H] | 476
- hydroxy: N#Cc1ccccc1O | N#Cc1c[c]ccc1O + [H] | 479
- mercapto: N#Cc1ccccc1S | N#Cc1c[c]ccc1S + [H] | 477
- carboxy: N#Cc1ccccc1C(=O)O | N#Cc1c[c]ccc1C(=O)O + [H] | 475
- methyl: Cc1ccccc1C#N | Cc1cc[c]cc1C#N + [H] | 476
- trifluoromethyl: N#Cc1ccccc1C(F)(F)F | N#Cc1c[c]ccc1C(F)(F)F + [H] | 476
- ethyl: CCc1ccccc1C#N | CCc1cc[c]cc1C#N + [H] | 475

- carboxy: CC(C)(C)C1CCN(C(=O)O)C(=O)C1 | CC(C)(C)[C]1CCN(C(=O)O)C(=O)C1 + [H] | 402
- mercapto: CC(C)(C)C1CCN(S)C(=O)C1 | CC(C)(C)[C]1CCN(S)C(=O)C1 + [H] | 407
- ethyl: CCN1CCC(C(C)(C)C)CC1=O | CCN1CC[C](C(C)(C)C)CC1=O + [H] | 405
- benzyl: CC(C)(C)C1CCN(Cc2ccccc2)C(=O)C1 | CC(C)(C)[C]1CCN(Cc2ccccc2)C(=O)C1 + [H] | 406
- aminomethyl: CC(C)(C)C1CCN(CN)C(=O)C1 | CC(C)(C)[C]1CCN(CN)C(=O)C1 + [H] | 407
- methyl: CN1CCC(C(C)(C)C)CC1=O | CN1CC[C](C(C)(C)C)CC1=O + [H] | 406
- cyano: CC(C)(C)C1CCN(C#N)C(=O)C1 | CC(C)(C)[C]1CCN(C#N)C(=O)C1 + [H] | 404
- vinyl: C=CN1CCC(C(C)(C)C)CC1=O | C=CN1CC[C](C(C)(C)C)CC1=O + [H] | 407